Conformers (calculated, isolated molecules, atoms numbered as in the SMILES, hydrogens last, machine-learned potential, ±0.1 kcal/mol)

COC(=O)COCOCc1ccc(N)cc1:

| conformer | shape | relative energy (kcal/mol) |
| --- | --- | --- |
| 1 | C1-O2-C3-O4 0°; O2-C3-C5-O6 173°; C3-C5-O6-C7 78°; C5-O6-C7-O8 64°; O6-C7-O8-C9 62° | 0.00 |
| 2 | C1-O2-C3-O4 1°; O2-C3-C5-O6 -165°; C3-C5-O6-C7 -139°; C5-O6-C7-O8 62°; O6-C7-O8-C9 59° | 0.57 |
| 3 | C1-O2-C3-O4 2°; O2-C3-C5-O6 12°; C3-C5-O6-C7 172°; C5-O6-C7-O8 -63°; O6-C7-O8-C9 -62° | 0.76 |
| 4 | C1-O2-C3-O4 -2°; O2-C3-C5-O6 177°; C3-C5-O6-C7 73°; C5-O6-C7-O8 65°; O6-C7-O8-C9 -144° | 0.94 |
| 5 | C1-O2-C3-O4 1°; O2-C3-C5-O6 -2°; C3-C5-O6-C7 73°; C5-O6-C7-O8 59°; O6-C7-O8-C9 -151° | 1.45 |

COCCOCOCC(C)(C)C:

| conformer | shape | relative energy (kcal/mol) |
| --- | --- | --- |
| 1 | C1-O2-C3-C4 -176°; O2-C3-C4-O5 72°; C3-C4-O5-C6 -156°; C4-O5-C6-O7 63°; O5-C6-O7-C8 62° | 0.00 |
| 2 | C1-O2-C3-C4 -175°; O2-C3-C4-O5 74°; C3-C4-O5-C6 -168°; C4-O5-C6-O7 -63°; O5-C6-O7-C8 -66° | 0.68 |
| 3 | C1-O2-C3-C4 -179°; O2-C3-C4-O5 -179°; C3-C4-O5-C6 -178°; C4-O5-C6-O7 67°; O5-C6-O7-C8 68° | 0.69 |
| 4 | C1-O2-C3-C4 -176°; O2-C3-C4-O5 -169°; C3-C4-O5-C6 -74°; C4-O5-C6-O7 80°; O5-C6-O7-C8 70° | 1.16 |
| 5 | C1-O2-C3-C4 73°; O2-C3-C4-O5 67°; C3-C4-O5-C6 -174°; C4-O5-C6-O7 67°; O5-C6-O7-C8 67° | 1.39 |